Bonds broken and formed (computed, gas phase, 298.15 K, bond dissociation enthalpies in kJ/mol, from a machine-learned potential, ±2 kJ/mol)

CCOC(=O)C(O)C(C)=O + hydrogen ([H][H]) → CCOC=O + CC(=O)CO; broken C-C in CCOC(=O)C(O)C(C)=O 299.1, H-H in hydrogen ([H][H]) 435.4; formed C-H in CCOC=O 413.9, C-H in CC(=O)CO 338.4; ΔH 734.5 - 752.3 = -17.8 kJ/mol